**Reaction enthalpies from bond strengths (calculated, gas phase, 298.15 K, bond dissociation enthalpies in kcal/mol, ±0.6 kcal/mol)**

NCCNc1cccc(-c2ccccc2)c1 + O -> OCNc1cccc(-c2ccccc2)c1 + CN: ΔH 11.4 kcal/mol
  broken: C-C in NCCNc1cccc(-c2ccccc2)c1 75.5, O-H in O 118.6
  formed: C-O in OCNc1cccc(-c2ccccc2)c1 90.0, C-H in CN 92.7